Conformers of COc1cccc(NC(=O)CC(C)=O)c1 (computed, gas phase, atoms numbered as in the SMILES, hydrogens last, ±0.4 kJ/mol)

conformer,shape,energy above the lowest (kJ/mol)
1,C1-O2-C3-C4 -179°; C6-C7-N8-C9 178°; C7-N8-C9-O10 1°; N8-C9-C11-C12 30°; C9-C11-C12-C13 148°; hydrogen bond N8-H···O14 1.91 Å,0.00
2,C1-O2-C3-C4 180°; C6-C7-N8-C9 -179°; C7-N8-C9-O10 0°; N8-C9-C11-C12 -4°; C9-C11-C12-C13 -176°; hydrogen bond N8-H···O14 1.86 Å,0.84
3,C1-O2-C3-C4 1°; C6-C7-N8-C9 -176°; C7-N8-C9-O10 -2°; N8-C9-C11-C12 -40°; C9-C11-C12-C13 -130°; hydrogen bond N8-H···O14 1.96 Å,3.83
4,C1-O2-C3-C4 -179°; C6-C7-N8-C9 -6°; C7-N8-C9-O10 2°; N8-C9-C11-C12 36°; C9-C11-C12-C13 142°; hydrogen bond N8-H···O14 1.92 Å,4.03
5,C1-O2-C3-C4 -1°; C6-C7-N8-C9 -5°; C7-N8-C9-O10 3°; N8-C9-C11-C12 44°; C9-C11-C12-C13 124°; hydrogen bond N8-H···O14 1.99 Å,4.33